Calculated bond strengths of COc1nc(F)co1 (isolated molecules, 298.15 K, ±1.9 kJ/mol):

bond	radicals formed	bond dissociation enthalpy (kJ/mol)
C-O	[CH3] (methyl radical) + [O]c1nc(F)co1	225.3
C-H	[CH2]Oc1nc(F)co1 + [H] (hydrogen atom)	419.5
C-O	C[O] (methoxy radical) + Fc1co[c]n1	477.1
C-H	COc1nc(F)[c]o1 + [H] (hydrogen atom)	519.6
C-F	COc1n[c]co1 + [F] (fluorine atom)	542.3